**Bond dissociation enthalpy by substituent (calculated, gas phase, 298.15 K, machine-learned potential, ±3 kJ/mol)**

substituent: molecule; product; bond dissociation enthalpy (kJ/mol)
acetyl: CC(=O)CC(=O)c1cccc(C(C)=O)c1; CC(=O)CC(=O)c1c[c]cc(C(C)=O)c1 + [H]; 472
carbamoyl: CC(=O)c1cccc(C(=O)CC(N)=O)c1; CC(=O)c1c[c]cc(C(=O)CC(N)=O)c1 + [H]; 472
ethyl: CCCC(=O)c1cccc(C(C)=O)c1; CCCC(=O)c1c[c]cc(C(C)=O)c1 + [H]; 472
amino: CC(=O)c1cccc(C(=O)CN)c1; CC(=O)c1c[c]cc(C(=O)CN)c1 + [H]; 473
trifluoromethyl: CC(=O)c1cccc(C(=O)CC(F)(F)F)c1; CC(=O)c1c[c]cc(C(=O)CC(F)(F)F)c1 + [H]; 474

vinyl: C=Cc1ccnc(Cc2ccccc2)c1; C=Cc1[c]cnc(Cc2ccccc2)c1 + [H]; 473
isopropyl: CC(C)c1ccnc(Cc2ccccc2)c1; CC(C)c1[c]cnc(Cc2ccccc2)c1 + [H]; 473
aminomethyl: NCc1ccnc(Cc2ccccc2)c1; NCc1[c]cnc(Cc2ccccc2)c1 + [H]; 474
methyl: Cc1ccnc(Cc2ccccc2)c1; Cc1[c]cnc(Cc2ccccc2)c1 + [H]; 474
hydroxymethyl: OCc1ccnc(Cc2ccccc2)c1; OCc1[c]cnc(Cc2ccccc2)c1 + [H]; 475

cyano: N#CCNS(=O)(=O)CCl; [CH2]C#N + [NH]S(=O)(=O)CCl; 333
methylthio: CSCNS(=O)(=O)CCl; [CH2]SC + [NH]S(=O)(=O)CCl; 349
trifluoromethyl: O=S(=O)(CCl)NCC(F)(F)F; [NH]S(=O)(=O)CCl + [CH2]C(F)(F)F; 381
hydroxy: O=S(=O)(CCl)NCO; [NH]S(=O)(=O)CCl + [CH2]O; 391
acetoxy: CC(=O)OCNS(=O)(=O)CCl; [CH2]OC(C)=O + [NH]S(=O)(=O)CCl; 392